## Proton affinities, computed (isolated molecules, 298.15 K, from a machine-learned potential, ±0.02 eV)

### COC1CCN(F)C1

| ion formed | atom | proton affinity (eV) |
| --- | --- | --- |
| COC1CC[NH+](F)C1 | N | 9.147 |
| C[OH+]C1CCN(F)C1 | O | 8.610 |

### COc1cnnnc1

| ion formed | atom | proton affinity (eV) |
| --- | --- | --- |
| COc1cn[nH+]nc1 | N | 9.495 |
| COc1cnn[nH+]c1 | N | 9.169 |
| C[OH+]c1cnnnc1 | O | 7.032 |

### OC(S)Oc1nnns1

| ion formed | atom | proton affinity (eV) |
| --- | --- | --- |
| OC(S)Oc1[nH+]nns1 | N | 8.821 |
| OC(S)Oc1n[nH+]ns1 | N | 8.732 |
| OC(S)Oc1nn[nH+]s1 | N | 8.545 |
| OC([SH2+])Oc1nnns1 | S | 7.819 |